## Proton affinities of CC(=O)SCCC#N (calculated, isolated molecules, 298.15 K, machine-learned potential, ±0.02 eV)

ion formed: atom; proton affinity (eV)
CC(=[OH+])SCCC#N: O; 8.499
CC(=O)SCCC#[NH+]: N; 8.311
CC(=O)[SH+]CCC#N: S; 8.039